## Bond dissociation enthalpies of O=[N+]([O-])c1cccc2cc(CO)[nH]c12, computed (gas phase, 298.15 K, ±2 kJ/mol)

bond: radicals formed | bond dissociation enthalpy (kJ/mol)
C-N: O=[N+][O-] + OCc1cc2ccc[c]c2[nH]1 | 325
C-O: [CH2]c1cc2cccc([N+](=O)[O-])c2[nH]1 + hydroxyl radical ([OH]) | 329
C-H: O=[N+]([O-])c1cccc2cc([CH]O)[nH]c12 + hydrogen atom ([H]) | 342
N-H: O=[N+]([O-])c1cccc2c1[N]C(CO)=C2 + hydrogen atom ([H]) | 425
O-H: [O]Cc1cc2cccc([N+](=O)[O-])c2[nH]1 + hydrogen atom ([H]) | 444
C-C: O=[N+]([O-])c1cccc2c[c][nH]c12 + [CH2]O | 451
C-H: O=[N+]([O-])c1cc[c]c2cc(CO)[nH]c12 + hydrogen atom ([H]) | 475
C-H: O=[N+]([O-])c1c[c]cc2cc(CO)[nH]c12 + hydrogen atom ([H]) | 476
C-H: O=[N+]([O-])c1[c]ccc2cc(CO)[nH]c12 + hydrogen atom ([H]) | 484
C-H: O=[N+]([O-])c1cccc2[c]c(CO)[nH]c12 + hydrogen atom ([H]) | 504